Calculated enthalpies of homolysis (gas phase, 298.15 K, ±2 kJ/mol):

CCOC(C)c1cc(O)cnn1

bond	radicals formed	enthalpy of homolysis (kJ/mol)
C-H	CCOC(C)c1[c]c(O)cnn1 + [H] (hydrogen atom)	468.4
C-O	CCOC(C)c1c[c]cnn1 + [OH] (hydroxyl radical)	461.7
C-H	CCOC(C)c1cc(O)[c]nn1 + [H] (hydrogen atom)	450.8
C-H	[CH2]C(OCC)c1cc(O)cnn1 + [H] (hydrogen atom)	427.6
C-H	[CH2]COC(C)c1cc(O)cnn1 + [H] (hydrogen atom)	425.6
C-C	C[CH]OCC + Oc1c[c]nnc1	406.5
C-H	C[CH]OC(C)c1cc(O)cnn1 + [H] (hydrogen atom)	396.4
O-H	CCOC(C)c1cc([O])cnn1 + [H] (hydrogen atom)	390.7
C-C	[CH3] (methyl radical) + [CH2]OC(C)c1cc(O)cnn1	363.4
C-O	[CH2]C (ethyl radical) + CC([O])c1cc(O)cnn1	359.9
C-H	CCO[C](C)c1cc(O)cnn1 + [H] (hydrogen atom)	350.9
C-O	CC[O] + C[CH]c1cc(O)cnn1	318.5
C-C	CCO[CH]c1cc(O)cnn1 + [CH3] (methyl radical)	315.4

FCc1cc(-c2ccc(Cl)cc2)[nH]n1

bond	radicals formed	enthalpy of homolysis (kJ/mol)
C-C	FCc1c[c][nH]n1 + Clc1cc[c]cc1	527.4
C-H	FCc1[c]c(-c2ccc(Cl)cc2)[nH]n1 + [H] (hydrogen atom)	505.4
C-H	FCc1cc(-c2c[c]c(Cl)cc2)[nH]n1 + [H] (hydrogen atom)	479.7
C-H	FCc1cc(-c2[c]cc(Cl)cc2)[nH]n1 + [H] (hydrogen atom)	469.4
C-C	[CH2]F + Clc1ccc(-c2c[c]n[nH]2)cc1	457.5
C-F	[F] (fluorine atom) + [CH2]c1cc(-c2ccc(Cl)cc2)[nH]n1	422.9
N-H	FCC1=N[N]C(c2ccc(Cl)cc2)=C1 + [H] (hydrogen atom)	415.0
C-Cl	FCc1cc(-c2cc[c]cc2)[nH]n1 + [Cl] (chlorine atom)	405.6
C-H	F[CH]c1cc(-c2ccc(Cl)cc2)[nH]n1 + [H] (hydrogen atom)	379.6

Fc1ccc2ccc(C3CC3)nc2c1

bond	radicals formed	enthalpy of homolysis (kJ/mol)
C-F	[F] (fluorine atom) + [c]1ccc2ccc(C3CC3)nc2c1	529.2
C-H	Fc1[c]c2nc(C3CC3)ccc2cc1 + [H] (hydrogen atom)	491.6
C-H	Fc1[c]cc2ccc(C3CC3)nc2c1 + [H] (hydrogen atom)	483.1
C-H	Fc1ccc2c[c]c(C3CC3)nc2c1 + [H] (hydrogen atom)	473.7
C-H	Fc1c[c]c2ccc(C3CC3)nc2c1 + [H] (hydrogen atom)	473.5
C-H	Fc1ccc2[c]cc(C3CC3)nc2c1 + [H] (hydrogen atom)	470.2
C-C	Fc1ccc2cc[c]nc2c1 + [CH]1CC1	461.7
C-H	Fc1ccc2ccc(C3[CH]C3)nc2c1 + [H] (hydrogen atom)	460.0
C-H	Fc1ccc2ccc([C]3CC3)nc2c1 + [H] (hydrogen atom)	422.1

CC(O)CN(C)C

bond	radicals formed	enthalpy of homolysis (kJ/mol)
O-H	CC([O])CN(C)C + [H] (hydrogen atom)	442.2
C-H	[CH2]C(O)CN(C)C + [H] (hydrogen atom)	429.9
C-O	C[CH]CN(C)C + [OH] (hydroxyl radical)	409.3
C-H	CC(O)[CH]N(C)C + [H] (hydrogen atom)	394.1
C-H	[CH2]N(C)CC(C)O + [H] (hydrogen atom)	387.8
C-H	C[C](O)CN(C)C + [H] (hydrogen atom)	386.5
C-C	[CH3] (methyl radical) + CN(C)C[CH]O	359.7
C-N	[CH2]C(C)O + C[N]C	345.0
C-C	C[CH]O + [CH2]N(C)C	337.3
C-N	C[N]CC(C)O + [CH3] (methyl radical)	327.6

Cc1ccc(C#CCCO)cc1

bond	radicals formed	enthalpy of homolysis (kJ/mol)
C-C	Cc1cc[c]cc1 + [C]#CCCO	585.5
C-C	[C]#Cc1ccc(C)cc1 + [CH2]CO	514.6
C-H	Cc1c[c]c(C#CCCO)cc1 + [H] (hydrogen atom)	475.3
C-H	Cc1[c]cc(C#CCCO)cc1 + [H] (hydrogen atom)	471.3
O-H	Cc1ccc(C#CCC[O])cc1 + [H] (hydrogen atom)	443.3
C-C	[CH3] (methyl radical) + OCCC#Cc1cc[c]cc1	433.6
C-O	[CH2]CC#Cc1ccc(C)cc1 + [OH] (hydroxyl radical)	402.9
C-H	Cc1ccc(C#CC[CH]O)cc1 + [H] (hydrogen atom)	400.5
C-H	[CH2]c1ccc(C#CCCO)cc1 + [H] (hydrogen atom)	370.4
C-H	Cc1ccc(C#C[CH]CO)cc1 + [H] (hydrogen atom)	365.8
C-C	[CH2]C#Cc1ccc(C)cc1 + [CH2]O	308.7